Reaction energies (computed, isolated molecules, 298.15 K, ±3 kJ/mol)

reaction: reaction enthalpy (kJ/mol); Gibbs energy of reaction (kJ/mol)
- CC(C)(C)c1ncc(N)cn1 + O[N+](=O)[O-] ⇌ CC(C)(C)c1ncc(N)c([N+](=O)[O-])n1 + O: -126; -119
- CC(C)(C)c1ncc(N)cn1 + ClCl ⇌ CC(C)(CCl)c1ncc(N)cn1 + Cl: -124; -121
- CC(C)(C)c1ncc(O)cn1 + ClCl ⇌ CC(C)(CCl)c1ncc(O)cn1 + Cl: -124; -121
- CC(C)(C)c1ncc(O)cn1 + O[N+](=O)[O-] ⇌ CC(C)(C)c1ncc(O)c([N+](=O)[O-])n1 + O: -134; -125
- CC(C)(C)c1ncc(S(C)(=O)=O)cn1 + ClCl ⇌ CC(C)(C)c1ncc(S(=O)(=O)CCl)cn1 + Cl: -96; -93
- CC(C)(C)c1ncc(S(C)(=O)=O)cn1 + ClCl ⇌ CC(C)(C)c1ncc(S(C)(=O)=O)c(Cl)n1 + Cl: -119; -115